## Bond dissociation enthalpy by substituent, calculated (isolated molecules, 298.15 K, ±0.02 eV)

substituent: molecule, product, bond dissociation enthalpy (eV)
- vinyl: C=CCNS(=O)(=O)CC(=O)O, [CH2]C=C + [NH]S(=O)(=O)CC(=O)O, 3.366
- ethynyl: C#CCNS(=O)(=O)CC(=O)O, C#C[CH2] + [NH]S(=O)(=O)CC(=O)O, 3.440
- phenyl: O=C(O)CS(=O)(=O)NCc1ccccc1, [NH]S(=O)(=O)CC(=O)O + [CH2]c1ccccc1, 3.529
- cyano: N#CCNS(=O)(=O)CC(=O)O, [CH2]C#N + [NH]S(=O)(=O)CC(=O)O, 3.552
- mercapto: O=C(O)CS(=O)(=O)NCS, [NH]S(=O)(=O)CC(=O)O + [CH2]S, 3.667
- formyl: O=CCNS(=O)(=O)CC(=O)O, [CH2]C=O + [NH]S(=O)(=O)CC(=O)O, 3.684
- methylthio: CSCNS(=O)(=O)CC(=O)O, [CH2]SC + [NH]S(=O)(=O)CC(=O)O, 3.739
- dimethylamino: CN(C)CNS(=O)(=O)CC(=O)O, [CH2]N(C)C + [NH]S(=O)(=O)CC(=O)O, 3.760
- carboxy: O=C(O)CNS(=O)(=O)CC(=O)O, [CH2]C(=O)O + [NH]S(=O)(=O)CC(=O)O, 3.779
- amino: NCNS(=O)(=O)CC(=O)O, [CH2]N + [NH]S(=O)(=O)CC(=O)O, 3.785
- acetyl: CC(=O)CNS(=O)(=O)CC(=O)O, [CH2]C(C)=O + [NH]S(=O)(=O)CC(=O)O, 3.795
- methoxycarbonyl: COC(=O)CNS(=O)(=O)CC(=O)O, [CH2]C(=O)OC + [NH]S(=O)(=O)CC(=O)O, 3.837
- carbamoyl: NC(=O)CNS(=O)(=O)CC(=O)O, [CH2]C(N)=O + [NH]S(=O)(=O)CC(=O)O, 3.876
- cyclopropyl: O=C(O)CS(=O)(=O)NCC1CC1, [NH]S(=O)(=O)CC(=O)O + [CH2]C1CC1, 3.923
- acetamido: CC(=O)NCNS(=O)(=O)CC(=O)O, [CH2]NC(C)=O + [NH]S(=O)(=O)CC(=O)O, 3.946
- H: CNS(=O)(=O)CC(=O)O, [CH3] + [NH]S(=O)(=O)CC(=O)O, 3.951
- nitro: O=C(O)CS(=O)(=O)NC[N+](=O)[O-], [NH]S(=O)(=O)CC(=O)O + [CH2][N+](=O)[O-], 3.981
- methyl: CCNS(=O)(=O)CC(=O)O, [CH2]C + [NH]S(=O)(=O)CC(=O)O, 3.995
- chloro: O=C(O)CS(=O)(=O)NCCl, [NH]S(=O)(=O)CC(=O)O + [CH2]Cl, 3.996
- trifluoromethyl: O=C(O)CS(=O)(=O)NCC(F)(F)F, [NH]S(=O)(=O)CC(=O)O + [CH2]C(F)(F)F, 4.002
- ethyl: CCCNS(=O)(=O)CC(=O)O, [CH2]CC + [NH]S(=O)(=O)CC(=O)O, 4.013
- isopropyl: CC(C)CNS(=O)(=O)CC(=O)O, [CH2]C(C)C + [NH]S(=O)(=O)CC(=O)O, 4.034
- bromo: O=C(O)CS(=O)(=O)NCBr, [NH]S(=O)(=O)CC(=O)O + [CH2]Br, 4.040
- benzyl: O=C(O)CS(=O)(=O)NCCc1ccccc1, [NH]S(=O)(=O)CC(=O)O + [CH2]Cc1ccccc1, 4.047
- methoxy: COCNS(=O)(=O)CC(=O)O, [CH2]OC + [NH]S(=O)(=O)CC(=O)O, 4.049
- methylsulfonyl: CS(=O)(=O)CNS(=O)(=O)CC(=O)O, [CH2]S(C)(=O)=O + [NH]S(=O)(=O)CC(=O)O, 4.056
- hydroxymethyl: O=C(O)CS(=O)(=O)NCCO, [NH]S(=O)(=O)CC(=O)O + [CH2]CO, 4.066
- tert-butyl: CC(C)(C)CNS(=O)(=O)CC(=O)O, [CH2]C(C)(C)C + [NH]S(=O)(=O)CC(=O)O, 4.071
- hydroxy: O=C(O)CS(=O)(=O)NCO, [NH]S(=O)(=O)CC(=O)O + [CH2]O, 4.097
- aminomethyl: NCCNS(=O)(=O)CC(=O)O, [CH2]CN + [NH]S(=O)(=O)CC(=O)O, 4.102
- acetoxy: CC(=O)OCNS(=O)(=O)CC(=O)O, [CH2]OC(C)=O + [NH]S(=O)(=O)CC(=O)O, 4.189
- fluoro: O=C(O)CS(=O)(=O)NCF, [NH]S(=O)(=O)CC(=O)O + [CH2]F, 4.285